Geometry (calculated, gas phase, Å, at the energy minimum):

27
C9H11N5O2
H 0.714 0.245 -0.598
O 0.360 -0.270 -4.331
H -2.755 -0.556 -0.844
H -1.117 -1.217 -2.361
H 1.189 -0.589 2.949
N 2.426 0.207 -3.965
H 2.708 1.053 2.186
H 1.550 -1.007 1.279
C -2.725 -0.381 2.387
H -1.023 -0.249 3.687
C -0.569 -0.313 -2.091
H 1.135 1.848 2.260
C 0.570 -0.151 -3.032
C -0.946 -0.379 0.316
C 1.039 -0.278 1.914
H -3.450 -0.378 3.190
N 1.645 -0.018 -4.907
O 1.792 1.501 0.382
H 2.587 1.137 -0.014
C 1.711 1.082 1.743
N 1.800 0.138 -2.737
N -3.209 -0.479 1.152
C -0.439 -0.305 1.626
N -0.050 -0.403 -0.752
C -2.329 -0.475 0.147
H -1.252 0.535 -2.246
C -1.363 -0.298 2.660
SMILES: OCCc1ccncc1NCc1nnno1